## Bonds broken and formed (calculated, gas phase, 298.15 K, bond dissociation enthalpies in kcal/mol, from a machine-learned potential, ±0.4 kcal/mol)

Cc1ncco1 + hydrogen fluoride, F -> fluoromethane, CF + c1cocn1
Broken: C-C in Cc1ncco1 113.8, F-H in hydrogen fluoride, F 136.3
Formed: C-F in fluoromethane, CF 110.3, C-H in c1cocn1 119.1
ΔH = 250.1 - 229.4 = 20.7 kcal/mol